A distorted molecule: calculated positions (Å), displacements from the relaxed shape (Å), forces (kcal/mol/Å, ±0.2) and work on the way back, half of force times distance (kcal/mol); atoms in the order of the SMILES, hydrogens last

O=C(OCOc1ccccc1)OCOC(F)(F)F

O1: at (0.967, 1.079, 1.972); moved by (-0.049, 0.020, -0.083); force (79.3, 278.8, 166.1); work (6.0)
C2: at (0.802, 0.172, 1.419); moved by (-0.016, 0.118, -0.020); force (139.6, -244.2, -81.2); work (14.7)
O3: at (-0.157, -0.321, 0.950); moved by (0.179, 0.027, 0.048); force (-226.8, -104.9, -114.6); work (24.5)
C4: at (-1.310, 0.485, 0.998); moved by (0.088, -0.120, 0.007); force (-82.0, 22.6, -14.8); work (5.0)
O5: at (-1.315, 1.510, 0.102); moved by (-0.010, -0.061, 0.096); force (23.5, 47.5, -8.5); work (2.0)
C6: at (-1.739, 1.279, -1.175); moved by (-0.058, 0.059, 0.097); force (45.7, -139.2, 88.6); work (1.1)
C7: at (-1.765, -0.073, -1.557); moved by (0.094, 0.018, 0.141); force (-98.2, 153.0, -252.4); work (21.0)
C8: at (-2.386, -0.312, -3.024); moved by (-0.138, 0.013, -0.007); force (100.3, -38.3, 114.2); work (7.6)
C9: at (-2.423, 0.753, -3.899); moved by (0.020, 0.025, 0.000); force (-7.9, 15.4, -38.4); work (-0.1)
C10: at (-2.191, 2.060, -3.597); moved by (0.054, 0.026, -0.138); force (50.2, -143.7, 247.6); work (17.6)
C11: at (-1.795, 2.260, -1.962); moved by (0.070, -0.024, 0.188); force (-61.9, 160.1, -232.6); work (26.0)
O12: at (1.822, -0.968, 1.132); moved by (0.090, -0.072, -0.030); force (-72.2, 87.1, 18.3); work (6.7)
C13: at (2.931, -0.580, 1.749); moved by (-0.063, 0.093, 0.004); force (39.9, -157.9, 18.3); work (8.6)
O14: at (3.037, -1.142, 3.129); moved by (0.032, -0.072, 0.028); force (-25.8, 131.8, -4.7); work (5.2)
C15: at (3.355, -2.340, 3.396); moved by (0.072, 0.030, 0.068); force (40.3, -9.4, -160.5); work (4.1)
F16: at (3.249, -2.572, 4.562); moved by (0.034, 0.006, -0.065); force (3.9, -29.7, 194.5); work (6.3)
F17: at (2.631, -3.169, 2.748); moved by (0.198, 0.023, 0.032); force (-85.1, -70.9, -50.2); work (10.0)
F18: at (4.558, -2.705, 2.901); moved by (0.049, -0.007, -0.008); force (50.8, 14.5, 13.2); work (-1.1)
H19: at (-1.322, 1.079, 1.870); moved by (0.017, -0.045, -0.071); force (0.4, -9.3, 39.3); work (1.2)
H20: at (-2.351, 0.046, 0.762); moved by (-0.046, 0.033, -0.132); force (50.3, -23.7, 27.7); work (3.4)
H21: at (-1.735, -0.809, -0.998); moved by (-0.058, 0.115, 0.040); force (17.0, -158.9, 121.0); work (7.2)
H22: at (-2.176, -1.399, -3.305); moved by (0.208, -0.055, 0.044); force (-26.0, 39.1, -1.3); work (3.8)
H23: at (-2.632, 0.627, -4.947); moved by (0.109, 0.092, -0.027); force (-7.3, -16.9, -7.0); work (1.1)
H24: at (-2.358, 2.818, -4.131); moved by (0.033, -0.045, 0.007); force (-21.6, 134.8, -96.5); work (3.7)
H25: at (-1.840, 3.359, -1.800); moved by (-0.126, 0.069, -0.012); force (12.8, -28.0, 18.4); work (1.9)
H26: at (3.598, -1.203, 1.229); moved by (-0.100, 0.054, 0.067); force (48.5, 1.5, -14.5); work (2.9)
H27: at (3.181, 0.381, 1.813); moved by (-0.050, -0.003, 0.064); force (12.3, 88.7, 10.1); work (0.1)

Sum of the work: 190.5 kcal/mol. Energy above the relaxed shape: 191.5 kcal/mol